Calculated positions (Å) and forces (eV/Å, ±0.009), distorted molecules. Atoms in the order of the SMILES, hydrogens last

CC(C)(C)/C=C\[C@@H]1C[C@@H]1c1cccs1

Energy above the relaxed shape: 2.046 eV

Positions:
C1 -0.741 -1.429 1.716
C2 0.767 -1.461 1.646
C3 1.097 -2.831 1.083
C4 1.285 -1.290 3.097
C5 1.333 -0.363 0.783
C6 1.009 0.054 -0.386
C7 -0.013 -0.637 -1.295
C8 0.075 -0.231 -2.765
C9 -1.111 0.246 -1.913
C10 -1.263 1.634 -1.633
C11 -0.852 2.758 -2.278
C12 -1.179 3.975 -1.526
C13 -1.843 3.787 -0.447
S14 -1.999 2.217 -0.174
H15 -1.272 -1.523 0.774
H16 -1.107 -0.432 2.173
H17 -1.117 -2.207 2.427
H18 0.853 -3.642 1.765
H19 0.874 -2.984 0.091
H20 2.323 -2.905 1.025
H21 2.378 -1.378 3.078
H22 1.033 -0.434 3.561
H23 0.990 -2.143 3.642
H24 2.068 0.276 1.372
H25 1.434 0.956 -0.798
H26 -0.228 -1.634 -1.151
H27 -0.095 -0.979 -3.506
H28 0.819 0.549 -3.071
H29 -2.110 -0.287 -2.097
H30 -0.326 2.710 -3.276
H31 -0.867 5.014 -1.947
H32 -2.168 4.451 0.277

Forces:
C1 -1.850 1.712 1.715
C2 -0.597 -0.186 0.033
C3 5.402 0.089 2.282
C4 2.120 -3.043 -2.894
C5 1.869 0.592 4.348
C6 -2.136 -0.222 -3.525
C7 1.559 3.410 -0.699
C8 0.029 1.176 0.570
C9 -0.868 -2.997 -1.249
C10 -0.111 2.433 1.359
C11 0.682 0.930 -0.999
C12 3.661 2.909 -6.762
C13 -0.852 0.703 1.996
S14 -1.385 -5.066 1.808
H15 0.170 -0.167 -0.114
H16 0.570 -1.357 -0.722
H17 0.332 0.400 -0.654
H18 -0.501 -0.056 -0.238
H19 -1.233 -0.383 -2.015
H20 -2.615 0.137 0.263
H21 -0.045 0.275 -0.032
H22 -1.136 2.941 1.333
H23 -0.701 -0.845 0.909
H24 -0.750 -0.788 -0.962
H25 0.140 0.047 -0.025
H26 -0.562 -1.726 0.535
H27 -0.193 -0.325 -0.286
H28 -0.767 -0.868 0.537
H29 1.640 0.642 0.257
H30 -0.645 0.325 1.335
H31 -0.680 -1.998 0.865
H32 -0.549 1.311 1.033

Fc1ccc(/C=C/OCOC(F)(F)F)cc1

Energy above the relaxed shape: 0.334 eV

Positions:
F1 -0.127 -4.099 3.556
C2 -0.049 -3.061 2.756
C3 -0.829 -1.962 2.973
C4 -0.752 -0.872 2.145
C5 0.098 -0.862 0.994
C6 0.080 0.305 0.101
C7 1.135 0.623 -0.688
O8 1.306 1.699 -1.486
C9 0.332 2.702 -1.352
O10 -0.960 2.328 -1.845
C11 -1.055 2.273 -3.165
F12 -0.616 3.389 -3.790
F13 -2.370 2.145 -3.472
F14 -0.420 1.270 -3.745
C15 0.887 -2.019 0.808
C16 0.837 -3.103 1.664
H17 -1.505 -1.951 3.811
H18 -1.417 -0.029 2.263
H19 -0.722 0.938 0.142
H20 2.046 -0.023 -0.727
H21 0.157 2.915 -0.295
H22 0.764 3.537 -1.867
H23 1.524 -2.059 -0.095
H24 1.447 -3.985 1.446

Forces:
F1 -0.116 -0.882 0.740
C2 1.253 0.273 -1.642
C3 -0.564 0.205 0.854
C4 0.558 0.578 -2.092
C5 -0.551 -0.652 1.304
C6 2.903 -1.109 -0.540
C7 0.638 -1.668 0.801
O8 -0.749 0.495 -0.090
C9 0.374 -0.551 0.644
O10 0.843 0.219 0.396
C11 -1.534 0.479 -1.846
F12 -0.114 -0.263 0.524
F13 0.985 0.076 0.357
F14 0.200 -0.312 0.295
C15 0.170 0.840 -1.074
C16 -0.197 -0.316 0.319
H17 -0.096 -0.070 0.142
H18 -0.012 0.053 0.304
H19 -2.043 1.314 0.167
H20 -0.979 0.665 0.012
H21 0.000 0.006 -0.204
H22 -0.288 0.458 -0.357
H23 -0.356 -0.151 0.686
H24 -0.328 0.309 0.302

O=[N+]([O-])C(c1ccccc1)c1ccccc1

Energy above the relaxed shape: 6.340 eV

Positions:
O1 2.523 -1.090 0.450
N2 1.537 -1.672 0.323
O3 1.503 -3.073 0.675
C4 0.196 -1.059 0.097
C5 0.045 -0.533 -1.250
C6 -0.598 0.790 -1.556
C7 -0.655 1.280 -2.651
C8 0.097 0.617 -3.763
C9 0.877 -0.385 -3.397
C10 0.951 -0.988 -2.307
C11 -0.213 -0.264 1.352
C12 0.465 0.882 1.582
C13 0.029 1.807 2.554
C14 -0.914 1.368 3.452
C15 -1.706 0.117 3.175
C16 -1.259 -0.591 2.211
H17 -0.455 -2.065 0.052
H18 -1.111 1.089 -0.741
H19 -1.187 2.087 -2.949
H20 0.216 1.050 -4.832
H21 1.647 -0.887 -4.298
H22 1.686 -1.905 -1.984
H23 1.212 1.316 0.943
H24 0.655 2.591 2.785
H25 -1.392 1.880 4.215
H26 -2.507 -0.205 3.891
H27 -1.857 -1.546 1.955

Forces:
O1 2.919 2.638 -0.281
N2 -2.178 -7.609 2.541
O3 -0.376 5.134 -1.775
C4 -3.103 -3.865 1.372
C5 2.648 3.274 -3.323
C6 1.766 -9.001 10.704
C7 2.176 1.576 -13.554
C8 -1.771 4.107 -0.521
C9 4.366 -0.606 -11.167
C10 -0.394 -5.569 11.596
C11 1.049 -0.088 -1.659
C12 -0.137 2.379 -0.095
C13 -0.452 -2.936 1.257
C14 -2.646 -2.582 -1.624
C15 0.486 5.081 5.187
C16 -0.997 -6.350 -4.953
H17 1.245 2.059 0.583
H18 -1.692 1.647 2.425
H19 -1.589 2.569 -0.364
H20 -0.650 -0.680 2.162
H21 -2.228 1.659 2.371
H22 -1.861 2.359 -1.426
H23 0.449 -0.645 -0.478
H24 0.855 2.032 0.209
H25 0.066 1.614 1.503
H26 0.850 0.472 -1.007
H27 1.197 1.330 0.316

OCC[C@@H]1CC[C@@H]1CCl

Energy above the relaxed shape: 3.803 eV

Positions:
O1 -2.730 0.822 1.497
C2 -2.255 -0.508 0.736
C3 -0.739 -0.406 0.680
C4 -0.113 0.564 -0.094
C5 -0.368 0.241 -1.880
C6 1.175 -0.206 -1.781
C7 1.443 0.504 -0.351
C8 2.299 -0.064 0.562
Cl9 2.278 0.996 2.161
H10 -2.282 0.748 2.387
H11 -2.714 -0.369 -0.158
H12 -2.558 -1.425 1.352
H13 -0.304 -0.490 1.736
H14 -0.453 -1.448 0.390
H15 -0.604 1.525 0.243
H16 -1.146 -0.397 -1.951
H17 -0.520 1.356 -2.183
H18 1.114 -1.361 -1.545
H19 1.693 0.038 -2.549
H20 1.728 1.676 -0.573
H21 1.924 -1.122 0.789
H22 3.205 -0.146 0.111

Forces:
O1 1.183 -2.612 0.248
C2 1.132 2.205 5.303
C3 -0.464 -5.792 3.183
C4 -0.083 3.224 -3.842
C5 4.277 5.305 4.377
C6 -5.255 -3.236 6.519
C7 -4.543 5.339 -5.082
C8 -0.976 -2.626 4.282
Cl9 0.359 -1.318 -1.572
H10 -0.766 0.125 -1.517
H11 -1.396 -0.085 -2.563
H12 0.142 1.417 -1.136
H13 -0.771 0.715 -0.818
H14 0.063 0.310 -0.445
H15 1.165 -0.464 -0.709
H16 -2.173 -2.066 -0.903
H17 0.169 -2.386 -0.220
H18 0.562 2.084 -0.849
H19 3.840 1.267 -4.825
H20 -0.394 -2.842 0.427
H21 0.687 1.434 0.406
H22 3.245 0.002 -0.265

O=[N+]([O-])[C@H]1CC[C@H](Cl)CC1

Energy above the relaxed shape: 0.389 eV

Positions:
O1 -0.728 -2.153 2.590
N2 -0.721 -1.031 2.223
O3 -1.129 -0.049 2.828
C4 -0.248 -0.780 0.766
C5 -1.343 -0.226 -0.087
C6 -0.756 0.064 -1.470
C7 0.429 1.007 -1.357
Cl8 1.040 1.342 -3.004
C9 1.550 0.449 -0.485
C10 0.969 0.164 0.911
H11 0.065 -1.735 0.458
H12 -2.164 -0.900 -0.137
H13 -1.697 0.753 0.432
H14 -1.548 0.521 -2.110
H15 -0.466 -0.837 -1.942
H16 0.116 1.981 -1.018
H17 2.322 1.160 -0.409
H18 1.905 -0.454 -0.974
H19 0.676 1.083 1.354
H20 1.723 -0.277 1.500

Forces:
O1 0.102 -2.510 1.296
N2 -0.572 2.479 -2.448
O3 0.118 -0.025 0.373
C4 0.830 1.262 2.139
C5 0.170 2.345 0.924
C6 -1.289 1.445 0.231
C7 0.147 -0.192 -0.359
Cl8 0.206 -0.031 -0.252
C9 -1.728 -0.463 -0.067
C10 -0.663 -0.666 -2.004
H11 0.392 -1.257 -0.500
H12 -0.711 -0.502 -0.104
H13 0.425 -1.553 -1.000
H14 0.655 -0.278 0.423
H15 0.447 -0.998 -0.510
H16 -0.185 0.205 0.371
H17 1.081 0.730 -0.018
H18 0.243 -0.133 0.115
H19 -0.437 0.771 0.510
H20 0.770 -0.630 0.879

C[Si](C)(C)[C@@](N)(C#N)COc1ccccc1

Energy above the relaxed shape: 0.581 eV

Positions:
C1 2.546 -1.562 -1.570
Si2 0.991 -0.865 -2.280
C3 0.381 -1.908 -3.672
C4 1.221 0.919 -2.767
C5 -0.329 -0.899 -0.931
N6 -1.623 -0.488 -1.467
C7 -0.381 -2.292 -0.337
N8 -0.382 -3.382 -0.043
C9 -0.003 0.070 0.223
O10 -1.079 -0.047 1.156
C11 -1.013 0.762 2.235
C12 -2.063 0.660 3.136
C13 -2.077 1.469 4.308
C14 -1.048 2.388 4.559
C15 -0.032 2.459 3.645
C16 -0.005 1.683 2.476
H17 3.352 -1.628 -2.298
H18 2.413 -2.599 -1.207
H19 2.956 -0.974 -0.759
H20 0.111 -2.897 -3.354
H21 1.178 -2.015 -4.471
H22 -0.482 -1.483 -4.133
H23 0.256 1.340 -3.013
H24 1.698 1.515 -2.000
H25 1.857 0.978 -3.708
H26 -2.316 -0.471 -0.845
H27 -1.885 -1.134 -2.219
H28 0.911 -0.189 0.688
H29 0.042 1.079 -0.223
H30 -2.844 -0.087 2.941
H31 -2.887 1.339 4.979
H32 -1.058 2.992 5.448
H33 0.784 3.210 3.828
H34 0.862 1.792 1.785

Forces:
C1 0.398 -0.915 0.154
Si2 0.475 0.312 -0.076
C3 1.360 -0.072 -0.955
C4 0.710 -0.334 -1.353
C5 -0.749 -0.434 1.794
N6 3.322 -0.662 -4.198
C7 0.162 4.214 -1.649
N8 -0.042 -3.574 1.096
C9 -1.285 0.020 -1.204
O10 0.500 -0.001 -0.660
C11 -0.172 0.406 0.346
C12 -0.452 0.363 1.371
C13 0.510 -0.735 -1.579
C14 -0.973 -0.849 -0.035
C15 1.596 1.237 -0.449
C16 1.262 0.350 -0.270
H17 -0.052 0.111 -0.295
H18 -0.096 0.494 -0.046
H19 -0.061 0.180 0.326
H20 -0.033 -0.590 0.269
H21 -0.875 0.155 0.882
H22 -0.645 0.415 -0.473
H23 -0.237 0.249 -0.011
H24 0.073 0.104 0.122
H25 -0.653 -0.045 1.102
H26 -3.112 0.022 3.306
H27 -0.001 0.494 0.387
H28 1.055 -0.213 0.538
H29 -0.069 -0.254 0.407
H30 0.328 0.461 0.171
H31 -0.551 0.019 0.549
H32 0.028 0.119 0.107
H33 -0.817 -0.976 -0.345
H34 -0.900 -0.069 0.672

COc1ccc(-c2cccc(/C=C\Br)c2)cc1

Energy above the relaxed shape: 2.351 eV

Positions:
C1 -2.396 3.499 3.251
O2 -1.206 3.718 2.518
C3 -0.728 2.670 1.798
C4 0.439 2.912 1.070
C5 0.999 1.909 0.303
C6 0.420 0.635 0.237
C7 1.019 -0.437 -0.586
C8 2.404 -0.547 -0.731
C9 2.952 -1.550 -1.520
C10 2.129 -2.466 -2.160
C11 0.741 -2.396 -2.004
C12 -0.087 -3.391 -2.693
C13 -1.095 -3.733 -2.147
Br14 -2.182 -3.644 -0.728
C15 0.202 -1.365 -1.233
C16 -0.741 0.410 0.972
C17 -1.320 1.412 1.749
H18 -2.621 4.438 3.745
H19 -2.261 2.718 4.000
H20 -3.222 3.229 2.590
H21 0.879 3.898 1.111
H22 1.889 2.122 -0.274
H23 3.054 0.147 -0.215
H24 4.026 -1.622 -1.630
H25 2.558 -3.247 -2.774
H26 0.313 -3.764 -3.630
H27 -1.731 -4.694 -2.943
H28 -0.871 -1.262 -1.161
H29 -1.200 -0.569 0.959
H30 -2.217 1.194 2.308

Forces:
C1 0.004 0.000 0.000
O2 -0.017 0.014 0.021
C3 -0.018 -0.045 -0.001
C4 0.002 0.062 0.004
C5 0.031 -0.009 -0.019
C6 0.018 -0.017 -0.018
C7 0.014 -0.012 0.045
C8 -0.018 -0.012 -0.021
C9 0.068 0.007 0.028
C10 -0.030 0.106 0.124
C11 1.264 0.658 -0.278
C12 9.387 4.693 -2.889
C13 -11.612 -8.834 -1.244
Br14 -0.470 0.797 1.864
C15 0.059 -0.061 -0.079
C16 -0.007 0.013 -0.002
C17 0.001 0.013 0.006
H18 0.005 -0.001 -0.004
H19 -0.002 0.008 -0.011
H20 0.008 0.000 0.007
H21 -0.008 -0.021 0.002
H22 -0.015 -0.005 0.005
H23 0.010 0.010 0.006
H24 -0.012 0.010 0.006
H25 0.006 -0.003 -0.015
H26 -0.408 -0.141 0.167
H27 1.740 2.733 2.301
H28 -0.006 0.047 -0.012
H29 -0.001 -0.012 0.006
H30 0.007 0.001 -0.001